Proton affinities, computed (gas phase, 298.15 K, ±0.6 kcal/mol)

O=CN(C1CCCOC1)S(=O)(=O)c1c(C(=O)O)cccc1[N+](=O)[O-]

ion formed: atom | proton affinity (kcal/mol)
O=C(O)c1cccc([N+](=O)[O-])c1S(=O)(=O)N(C=[OH+])C1CCCOC1: O | 213.1
O=CN(C1CCC[OH+]C1)S(=O)(=O)c1c(C(=O)O)cccc1[N+](=O)[O-]: O | 199.4

COC(=O)CNS(=O)(=O)c1cccc(C(C)C)c1

COC(=[OH+])CNS(=O)(=O)c1cccc(C(C)C)c1: O | 209.4
COC(=O)CNS(=O)(=[OH+])c1cccc(C(C)C)c1: O | 208.5

O=Cc1cc2ccc(O)cc2o1

Oc1ccc2cc(C=[OH+])oc2c1: O | 211.2
O=Cc1cc2ccc([OH2+])cc2o1: O | 174.2

C=CCC(=O)NCF

C=CCC(=[OH+])NCF: O | 207.2

CC(C)(C)c1cccc(OCCN)c1

CC(C)(C)c1cccc(OCC[NH3+])c1: N | 221.7

COCOC(=O)CC(F)(F)F

COCOC(=[OH+])CC(F)(F)F: O | 193.7
C[OH+]COC(=O)CC(F)(F)F: O | 188.9

C#Cc1cccc(OCS)c1

C#Cc1cccc(OC[SH2+])c1: S | 188.4
C#Cc1cccc([OH+]CS)c1: O | 187.8

Cc1cn(C(=O)OC2CCC3CCNCNC3(NN)C2)cn1

Cc1cn(C(=O)OC2CCC3CCNC[NH2+]C3(NN)C2)cn1: N | 235.5
Cc1cn(C(=O)OC2CCC3CCNCNC3(NN)C2)c[nH+]1: N | 232.8
Cc1cn(C(=O)OC2CCC3CC[NH2+]CNC3(NN)C2)cn1: N | 232.4
Cc1cn(C(=O)OC2CCC3CCNCNC3(N[NH3+])C2)cn1: N | 231.6
Cc1cn(C(=O)OC2CCC3CCNCNC3([NH2+]N)C2)cn1: N | 231.6
Cc1cn(C(=[OH+])OC2CCC3CCNCNC3(NN)C2)cn1: O | 198.1

C=COCC(=C)CC(=O)O

C=COCC(=C)CC(O)=[OH+]: O | 208.4

CC(=O)Oc1cccc(C=CCF)c1

CC(=[OH+])Oc1cccc(C=CCF)c1: O | 201.4
CC(=O)[OH+]c1cccc(C=CCF)c1: O | 182.6

CC(=O)NC1C=C(c2ccc(C)cc2)C1

CC(=[OH+])NC1C=C(c2ccc(C)cc2)C1: O | 222.3